# Reaction thermochemistry (computed, isolated molecules, 298.15 K, ±4 kJ/mol)

| reaction | type | heat of reaction (kJ/mol) | Gibbs energy of reaction (kJ/mol) | log10 K |
| --- | --- | --- | --- | --- |
| CCN + CNC(=O)c1cccc(OC)c1 = COc1cccc(C(=O)NCCN)c1 + C | reverse of the exchange of groups with methane | -27 | -15 | 2.5 |
| COc1cc(C(=O)NCCN)cc([N+](=O)[O-])c1 + O = COc1cccc(C(=O)NCCN)c1 + O[N+](=O)[O-] | reverse of the nitration of the aromatic ring with nitric acid | 127 | 121 | -21.2 |